## Proton affinities (calculated, gas phase, 298.15 K, from a machine-learned potential, ±2 kJ/mol)

### CC(=O)OCC(=O)SCC(=O)O

ion formed                 atom  proton affinity (kJ/mol)
CC(=O)OCC(=[OH+])SCC(=O)O  O     858.4
CC(=[OH+])OCC(=O)SCC(=O)O  O     855.4
CC(=O)OCC(=O)SCC(O)=[OH+]  O     852.7
CC(=O)OCC(=O)[SH+]CC(=O)O  S     797.5
CC(=O)[OH+]CC(=O)SCC(=O)O  O     766.8

### CC(C)(C)N1CCOC(C2CC2)C1

ion formed                   atom  proton affinity (kJ/mol)
CC(C)(C)[NH+]1CCOC(C2CC2)C1  N     980.7
CC(C)(C)N1CC[OH+]C(C2CC2)C1  O     861.6